**Enthalpies of isomers (computed, gas phase, 298.15 K)**

C15H29N3O3 (±4 kJ/mol):

isomer	relative enthalpy (kJ/mol)
CCO[C@@H]1CCC[C@@H]2NCN[C@H](N[C@@H]3CCO[C@H]3CO)[C@@H]21	0.0
CC(C)[C@@H]1CCCNC[C@H]1OCN1CCCC[C@H]1[N+](=O)[O-]	186.0

C14H19N3O5 (±1.3 kJ/mol):

isomer	relative enthalpy (kJ/mol)
COCC(=O)c1nc([C@@H](O)[C@H]2CCCCO2)ncc1/C=N\O	11.5
COCC(=O)c1nc([C@@H](O)[C@@H]2CCCCO2)ncc1/C=N\O	11.5
COCC(=O)c1nc([C@@H](O)[C@H]2CCCCO2)ncc1/C=N/O	0.0
COCC(=O)c1nc([C@@H](O)[C@@H]2CCCCO2)ncc1/C=N/O	6.7

C12H11ClN2O3S (±3 kJ/mol):

isomer	relative enthalpy (kJ/mol)
CCOc1sc(C(N)=O)c2c(C(N)=O)ccc(Cl)c12	0.0
CC(=O)[C@@](C)(CC#N)c1cc(C(=O)O)nc(S)c1Cl	2.7